Computed vibrations (isolated molecules, harmonic)

C=C[C@]1(OC)CCC[C@]1(NN)N/C=N\[C@H]1NCCCS1, C13H25N5OS:

Frequencies (harmonic, cm-1): 21, 31, 50, 62, 83, 96, 107, 123, 140, 160, 180, 182, 189, 204, 258, 283, 293, 300, 318, 342, 342, 366, 381, 390, 398, 412, 460, 480, 499, 513, 559, 582, 600, 622, 656, 664, 683, 728, 734, 744, 766, 782, 850, 866, 866, 876, 909, 917, 938, 947, 969, 976, 990, 999, 1015, 1020, 1023, 1046, 1057, 1059, 1099, 1104, 1138, 1156, 1163, 1186, 1188, 1199, 1205, 1231, 1234, 1238, 1250, 1255, 1270, 1275, 1293, 1299, 1317, 1322, 1326, 1338, 1347, 1359, 1368, 1388, 1399, 1410, 1454, 1469, 1476, 1478, 1485, 1489, 1493, 1500, 1501, 1505, 1506, 1519, 1526, 1681, 1686, 1702, 3012, 3022, 3023, 3052, 3059, 3060, 3068, 3073, 3081, 3088, 3103, 3111, 3114, 3120, 3137, 3145, 3150, 3166, 3169, 3238, 3490, 3524, 3526, 3544, 3578
Zero-point energy: 246.7 kcal/mol
Entropy at 298.15 K (vibrations below 60 cm^-1 counted as 60): 618.6 J/(mol K)
Rotational constants (GHz): 0.626, 0.176, 0.172

C=C[C@]1(OC)CO[C@]2(C(=O)O)[C@H](OC)CCOC[C@@H]21, C13H20O6:

Frequencies (harmonic, cm-1): 40, 55, 69, 95, 100, 115, 142, 148, 166, 186, 193, 207, 250, 259, 277, 286, 293, 307, 340, 364, 383, 393, 419, 443, 456, 499, 541, 555, 606, 652, 659, 682, 693, 735, 754, 773, 810, 876, 894, 909, 960, 962, 977, 993, 1003, 1036, 1047, 1065, 1076, 1079, 1105, 1109, 1145, 1148, 1160, 1169, 1183, 1187, 1192, 1201, 1207, 1228, 1236, 1241, 1259, 1271, 1296, 1305, 1326, 1340, 1352, 1365, 1387, 1399, 1403, 1408, 1423, 1430, 1448, 1475, 1480, 1482, 1502, 1503, 1504, 1513, 1514, 1516, 1528, 1690, 1833, 2996, 2998, 3016, 3016, 3026, 3044, 3058, 3064, 3083, 3086, 3092, 3097, 3106, 3135, 3142, 3145, 3152, 3163, 3249, 3669
Zero-point energy: 206.7 kcal/mol
Entropy at 298.15 K (vibrations below 60 cm^-1 counted as 60): 571.1 J/(mol K)
Rotational constants (GHz): 0.583, 0.365, 0.271